Calculated geometry (isolated molecules, Å, at the energy minimum):

**CC#CC[C@@H](O)[C@H](O)CC(=O)O, C8H12O4**

24
C8H12O4
O -2.532 -1.059 0.070
H 0.282 4.163 0.924
H -0.448 3.741 -0.625
C -0.584 3.700 0.454
C 1.215 -1.138 -0.124
O 3.452 -0.984 -0.864
C -0.892 1.181 1.273
H -0.172 -0.497 2.302
C -1.215 -1.199 0.560
C -0.742 2.319 0.902
C 2.174 -1.018 -1.273
O 1.868 -0.960 -2.440
O -0.563 -2.010 -1.529
C -1.039 -0.208 1.706
C -0.228 -1.009 -0.577
H -1.072 -2.211 0.961
H -0.025 -1.835 -2.308
H -2.563 -1.549 -0.758
H 1.470 -0.367 0.604
H -1.913 -0.305 2.350
H -0.389 -0.016 -1.005
H 1.385 -2.107 0.351
H -1.463 4.289 0.707
H 3.994 -0.921 -1.661

Rotational constants (GHz): 1.019, 0.594, 0.449

**CC#CC[C@@H](O)[C@@H](O)[S@](C)=O, C7H12O3S**

23
C7H12O3S
H 2.615 -2.359 -0.210
H 2.714 -3.126 1.398
C 2.352 -2.265 0.842
H -0.916 -0.842 -0.094
O 1.054 0.660 1.129
H 0.107 -2.602 -1.385
O 0.329 -1.661 -1.530
C 0.380 1.306 -1.125
H -3.062 3.432 1.132
H 1.088 2.133 -1.176
O 0.123 -3.554 0.309
H 0.263 0.896 -2.128
C -0.902 1.788 -0.612
C 0.959 0.222 -0.212
C -1.941 2.156 -0.119
C 0.142 -1.052 -0.295
C -3.214 2.617 0.427
H 1.972 -0.001 -0.545
H 2.730 -1.344 1.279
H -3.730 1.810 0.942
H -3.859 2.976 -0.373
S 0.566 -2.301 1.001
H 0.229 1.110 1.344

Rotational constants (GHz): 1.670, 0.493, 0.473